Computed conformers of C[C@H](c1ccc2cc(S(C)(=O)=O)c(C(=O)O)cc2c1)n1ccnn1 (gas phase, atoms numbered as in the SMILES, hydrogens last, from a machine-learned potential, ±0.004 eV)

| conformer | shape | energy above the lowest (eV) |
| --- | --- | --- |
| 1 | C1-C2-C3-C4 79°; C7-C8-S9-C10 -105°; C8-C13-C14-O15 -44°; C13-C14-O16-H35 177°; C1-C2-N20-C21 -152° | 0.000 |
| 2 | C1-C2-C3-C4 -69°; C7-C8-S9-C10 -104°; C8-C13-C14-O15 -45°; C13-C14-O16-H35 178°; C1-C2-N20-C21 -151° | 0.002 |
| 3 | C1-C2-C3-C4 -179°; C7-C8-S9-C10 -105°; C8-C13-C14-O15 -45°; C13-C14-O16-H35 178°; C1-C2-N20-C21 70° | 0.007 |
| 4 | C1-C2-C3-C4 177°; C7-C8-S9-C10 104°; C8-C13-C14-O15 45°; C13-C14-O16-H35 -178°; C1-C2-N20-C21 75° | 0.010 |
| 5 | C1-C2-C3-C4 -179°; C7-C8-S9-C10 -99°; C8-C13-C14-O15 134°; C13-C14-O16-H35 178°; C1-C2-N20-C21 68° | 0.064 |